Electron affinities of radicals (calculated, gas phase, 298.15 K, ±0.02 eV)

radical	anion	electron affinity (eV)
COC(=O)[C](CCF)CC(C)C	COC(=O)[C-](CCF)CC(C)C	1.659
[CH2]C(=O)OCC(CCN(C)C)C(=O)OC	[CH2-]C(=O)OCC(CCN(C)C)C(=O)OC	1.875
COC(=O)[C](CCN(C)C)COC(C)=O	COC(=O)[C-](CCN(C)C)COC(C)=O	2.000
COC(=O)[C](CCO)CC(F)(F)F	COC(=O)[C-](CCO)CC(F)(F)F	2.263
COC(=O)C(CC[O])CC(F)(F)F	COC(=O)C(CC[O-])CC(F)(F)F	2.382